**Computed proton affinities of CN(C)OC(=O)CC(=O)O (gas phase, 298.15 K, machine-learned potential, ±0.5 kcal/mol)**

ion formed: atom | proton affinity (kcal/mol)
C[NH+](C)OC(=O)CC(=O)O: N | 219.6
CN(C)OC(=[OH+])CC(=O)O: O | 207.3